**Bond dissociation enthalpies, calculated (isolated molecules, 298.15 K, some bonds left out, ±0.5 kcal/mol)**

**C1CCC2CCC2CC1**

bond	radicals formed	bond dissociation enthalpy (kcal/mol)
C-H	[CH]1CCC2CCC2CC1 + hydrogen atom, [H]	98.1
C-H	[CH]1CCCC2CCC2C1 + hydrogen atom, [H]	96.9
C-H	[CH]1CCCCC2CCC12 + hydrogen atom, [H]	96.7
C-H	C1CC[C]2CCC2CC1 + hydrogen atom, [H]	96.3
C-H	[CH]1CC2CCCCCC12 + hydrogen atom, [H]	99.3

**NC1CCN(F)C1**

bond	radicals formed	bond dissociation enthalpy (kcal/mol)
C-N	amino radical, [NH2] + FN1C[CH]CC1	84.5
F-N	NC1CC[N]C1 + fluorine atom, [F]	68.9
N-H	[NH]C1CCN(F)C1 + hydrogen atom, [H]	100.2
C-H	N[C]1CCN(F)C1 + hydrogen atom, [H]	92.0
C-H	NC1[CH]CN(F)C1 + hydrogen atom, [H]	98.7